## Calculated conformers (gas phase, atoms numbered as in the SMILES, hydrogens last, from a machine-learned potential, ±0.004 eV)

### CCO[C@H]1CC[C@H]2CCN[C@H]2C1

| conformer | shape | energy above the lowest (eV) |
| --- | --- | --- |
| 1 | C1-C2-O3-C4 179°; C2-O3-C4-C5 78°; O3 on C4 equatorial; C8 on C7 axial; N10 on C11 equatorial | 0.000 |
| 2 | C1-C2-O3-C4 -177°; C2-O3-C4-C5 162°; O3 on C4 equatorial; C8 on C7 axial; N10 on C11 equatorial | 0.008 |
| 3 | C1-C2-O3-C4 -84°; C2-O3-C4-C5 156°; O3 on C4 equatorial; C8 on C7 axial; N10 on C11 equatorial | 0.045 |
| 4 | C1-C2-O3-C4 85°; C2-O3-C4-C5 85°; O3 on C4 equatorial; C8 on C7 axial; N10 on C11 equatorial | 0.048 |
| 5 | C1-C2-O3-C4 -112°; C2-O3-C4-C5 69°; O3 on C4 equatorial; C8 on C7 axial; N10 on C11 equatorial | 0.073 |

### CCO[C@H]1CC[C@H]2CCN[C@@H]2C1

| conformer | shape | energy above the lowest (eV) |
| --- | --- | --- |
| 1 | C1-C2-O3-C4 180°; C2-O3-C4-C5 81°; O3 on C4 axial; C8 on C7 equatorial; N10 on C11 equatorial | 0.000 |
| 2 | C1-C2-O3-C4 180°; C2-O3-C4-C5 157°; O3 on C4 axial; C8 on C7 equatorial; N10 on C11 equatorial | 0.005 |
| 3 | C1-C2-O3-C4 85°; C2-O3-C4-C5 89°; O3 on C4 axial; C8 on C7 equatorial; N10 on C11 equatorial | 0.050 |
| 4 | C1-C2-O3-C4 -72°; C2-O3-C4-C5 111°; O3 on C4 axial; C8 on C7 equatorial; N10 on C11 equatorial | 0.082 |
| 5 | C1-C2-O3-C4 -175°; C2-O3-C4-C5 170° | 0.227 |

### CCO[C@H]1CC[C@@H]2CCN[C@H]2C1

| conformer | shape | energy above the lowest (eV) |
| --- | --- | --- |
| 1 | C1-C2-O3-C4 -173°; C2-O3-C4-C5 165°; O3 on C4 equatorial; C8 on C7 equatorial; N10 on C11 equatorial | 0.000 |
| 2 | C1-C2-O3-C4 -176°; C2-O3-C4-C5 165°; O3 on C4 equatorial; C8 on C7 equatorial; N10 on C11 equatorial | 0.006 |
| 3 | C1-C2-O3-C4 175°; C2-O3-C4-C5 76°; O3 on C4 equatorial; C8 on C7 equatorial; N10 on C11 equatorial | 0.006 |
| 4 | C1-C2-O3-C4 84°; C2-O3-C4-C5 85°; O3 on C4 equatorial; C8 on C7 equatorial; N10 on C11 equatorial | 0.054 |

### CCO[C@H]1CC[C@H]2CCNC[C@]21N(C)C

| conformer | shape | energy above the lowest (eV) |
| --- | --- | --- |
| 1 | C1-C2-O3-C4 80°; C2-O3-C4-C5 71°; C11-C12-N13-C14 73°; C6 on C7 axial; N13 on C12 axial; C4 on C12 equatorial | 0.000 |
| 2 | C1-C2-O3-C4 172°; C2-O3-C4-C5 69°; C11-C12-N13-C14 -170° | 0.092 |
| 3 | C1-C2-O3-C4 177°; C2-O3-C4-C5 71°; C11-C12-N13-C14 -87°; C6 on C7 axial; N13 on C12 axial; C4 on C12 equatorial | 0.104 |
| 4 | C1-C2-O3-C4 175°; C2-O3-C4-C5 138°; C11-C12-N13-C14 175°; hydrogen bond N10-H···O3 2.23 Å | 0.127 |
| 5 | C1-C2-O3-C4 -76°; C2-O3-C4-C5 127°; C11-C12-N13-C14 52°; hydrogen bond N10-H···O3 2.19 Å | 0.155 |